Bond dissociation enthalpy by substituent (calculated, isolated molecules, 298.15 K, ±2 kJ/mol)

substituent: molecule, product, bond dissociation enthalpy (kJ/mol)
- formyl: O=CCCC(F)Cl, [CH2]C=O + [CH2]C(F)Cl, 353.3
- dimethylphosphino: CP(C)CCC(F)Cl, [CH2]P(C)C + [CH2]C(F)Cl, 356.8
- carboxy: O=C(O)CCC(F)Cl, [CH2]C(=O)O + [CH2]C(F)Cl, 366.9
- carbamoyl: NC(=O)CCC(F)Cl, [CH2]C(N)=O + [CH2]C(F)Cl, 370.8
- ethyl: CCCCC(F)Cl, [CH2]CC + [CH2]C(F)Cl, 378.7
- allyl: C=CCCCC(F)Cl, [CH2]CC=C + [CH2]C(F)Cl, 379.1
- carboxymethyl: O=C(O)CCCC(F)Cl, [CH2]CC(=O)O + [CH2]C(F)Cl, 380.2
- H: CCC(F)Cl, [CH3] + [CH2]C(F)Cl, 381.3

- tert-butyl: CSc1ccc(C(C)(C)C)cc1, CSc1c[c]c(C(C)(C)C)cc1 + [H], 464.9
- isopropyl: CSc1ccc(C(C)C)cc1, CSc1c[c]c(C(C)C)cc1 + [H], 466.8
- 4-aminophenyl: CSc1ccc(-c2ccc(N)cc2)cc1, CSc1c[c]c(-c2ccc(N)cc2)cc1 + [H], 470.0
- acetamido: CSc1ccc(NC(C)=O)cc1, CSc1c[c]c(NC(C)=O)cc1 + [H], 471.4
- amino: CSc1ccc(N)cc1, CSc1c[c]c(N)cc1 + [H], 473.0
- carboxy: CSc1ccc(C(=O)O)cc1, CSc1c[c]c(C(=O)O)cc1 + [H], 475.5
- chloro: CSc1ccc(Cl)cc1, CSc1c[c]c(Cl)cc1 + [H], 478.0
- methylsulfonyl: CSc1ccc(S(C)(=O)=O)cc1, CSc1c[c]c(S(C)(=O)=O)cc1 + [H], 478.1